**Isomers, calculated (isolated molecules, 298.15 K)**

**C16H30OS (±0.3 kcal/mol)**

isomer: relative enthalpy (kcal/mol)
CC(C)[C@@H]1CCS[C@@H]2CC[C@@H](CCO)C[C@H]2CC1: 0.2
CC(C)[C@@H]1CCS[C@@H]2CC[C@H](CCO)C[C@H]2CC1: 3.0
CC(C)[C@@H]1CCS[C@@H]2CC[C@H](CCO)C[C@@H]2CC1: 0.0
CC(C)[C@@H]1CCS[C@@H]2CC[C@@H](CCO)C[C@@H]2CC1: 4.2

**C8H7N3O (±0.5 kcal/mol)**

OCc1cccc2nnncc12: 26.1
ONc1cccc2nccnc12: 18.0
C(=C\c1cocn1)/c1c[nH]cn1: 0.0
CC#Cc1nccc(C(N)=O)n1: 5.0
[N-]=[N+]=NC(=O)Cc1ccccc1: 13.3

**C6H8ClFO (±0.19 kcal/mol)**

C=C[C@@H](Cl)OC/C=C/F: 0.0
C=C[C@@H](Cl)OC/C=C\F: 0.6

**C4H7BrN2O (±0.4 kcal/mol)**

CC(=O)NC/N=C\Br: 2.8
NC(=O)C/C=N/CBr: 0.8
NC(=O)C/N=C/CBr: 0.0

**C15H10F2N6O (±1 kcal/mol)**

O=C(Nc1ccn[nH]1)c1ccc(C(F)F)n1C#Cc1cccnn1: 0.0
C#Cc1nncc(Cc2ccc(Cc3nnno3)nc2)c1C(F)F: 35.4

**C5H11BrOSi (±0.4 kcal/mol)**

C[Si](C)(C)C(=O)CBr: 18.3
C[Si](C)(C)[C@@H]1O[C@H]1Br: 39.4
C[Si](C)(C)CC(=O)Br: 0.0
C[Si](C)(C)O/C=C\Br: 0.2

**C10H8 (±0.5 kcal/mol)**

C=CC#Cc1ccccc1: 0.0
C#Cc1ccc(C=C)cc1: 0.8
C#Cc1ccccc1C=C: 1.1

**C4H4O3 (±0.3 kcal/mol)**

O=C/C=C/C(=O)O: 22.2
O=C1CCC(=O)O1: 0.0
CC(=O)C(=O)C=O: 39.6
Oc1cocc1O: 44.6